**Computed vibrations (isolated molecules, harmonic)**

CN(C)[C@@H]1CC[C@@H]2C[C@@H](OC(F)(F)F)O[C@@H]2C1, C11H18F3NO2

Frequencies (harmonic, cm-1): 11, 24, 46, 79, 99, 129, 159, 184, 226, 262, 264, 281, 308, 319, 353, 393, 407, 436, 448, 463, 479, 533, 555, 590, 593, 635, 675, 712, 763, 786, 796, 858, 883, 904, 940, 966, 975, 988, 1001, 1026, 1050, 1069, 1080, 1086, 1114, 1129, 1135, 1144, 1149, 1175, 1185, 1198, 1211, 1226, 1254, 1262, 1268, 1288, 1295, 1310, 1326, 1335, 1343, 1362, 1370, 1374, 1386, 1398, 1409, 1412, 1415, 1443, 1471, 1487, 1489, 1493, 1500, 1504, 1516, 1519, 1529, 2953, 2958, 3027, 3033, 3040, 3048, 3056, 3064, 3069, 3069, 3074, 3086, 3100, 3107, 3117, 3122, 3142, 3142
Zero-point energy: 185.1 kcal/mol
Entropy at 298.15 K (vibrations below 60 cm^-1 counted as 60): 526.9 J/(mol K)
Rotational constants (GHz): 1.099, 0.217, 0.202

CN(C)[C@@H]1CC[C@@H]2C[C@H](OC(F)(F)F)O[C@H]2C1, C11H18F3NO2

Frequencies (harmonic, cm-1): 5, 28, 46, 73, 88, 141, 174, 198, 231, 234, 265, 289, 327, 354, 377, 392, 416, 443, 450, 482, 515, 520, 560, 570, 617, 672, 683, 684, 728, 812, 822, 847, 880, 885, 937, 952, 958, 986, 1029, 1037, 1057, 1067, 1068, 1090, 1106, 1120, 1128, 1139, 1160, 1175, 1183, 1201, 1210, 1232, 1258, 1259, 1277, 1294, 1303, 1305, 1320, 1327, 1343, 1365, 1370, 1377, 1383, 1392, 1416, 1421, 1442, 1443, 1475, 1488, 1493, 1498, 1500, 1502, 1515, 1519, 1536, 2908, 2935, 2943, 3007, 3028, 3039, 3043, 3058, 3074, 3090, 3091, 3094, 3107, 3119, 3123, 3137, 3138, 3141
Zero-point energy: 185.2 kcal/mol
Entropy at 298.15 K (vibrations below 60 cm^-1 counted as 60): 524.7 J/(mol K)
Rotational constants (GHz): 0.938, 0.235, 0.214

CN(C)[C@@H]1CC[C@H]2C[C@@H](OC(F)(F)F)O[C@@H]2C1, C11H18F3NO2

Frequencies (harmonic, cm-1): 15, 31, 57, 74, 90, 150, 177, 188, 218, 252, 255, 262, 312, 327, 340, 348, 394, 429, 444, 469, 496, 508, 528, 575, 608, 634, 673, 686, 738, 802, 838, 860, 872, 891, 933, 943, 985, 990, 1034, 1041, 1064, 1072, 1074, 1097, 1107, 1120, 1127, 1153, 1166, 1182, 1192, 1202, 1207, 1238, 1252, 1275, 1286, 1292, 1297, 1304, 1315, 1326, 1344, 1353, 1372, 1379, 1387, 1412, 1418, 1421, 1436, 1446, 1474, 1490, 1493, 1497, 1501, 1503, 1509, 1514, 1526, 2954, 2960, 2974, 3008, 3017, 3028, 3036, 3046, 3072, 3074, 3080, 3084, 3098, 3101, 3119, 3121, 3130, 3138
Zero-point energy: 184.9 kcal/mol
Entropy at 298.15 K (vibrations below 60 cm^-1 counted as 60): 529.5 J/(mol K)
Rotational constants (GHz): 1.049, 0.203, 0.185

CC(=O)c1c(C(F)(F)F)cnc2ccnnc12, C10H6F3N3O

Frequencies (harmonic, cm-1): 28, 63, 78, 94, 120, 141, 165, 182, 195, 270, 292, 313, 366, 417, 433, 452, 507, 531, 551, 572, 595, 613, 641, 659, 711, 736, 760, 836, 866, 871, 918, 972, 982, 1002, 1032, 1043, 1057, 1096, 1177, 1190, 1195, 1205, 1245, 1284, 1313, 1355, 1391, 1411, 1422, 1449, 1472, 1482, 1526, 1600, 1624, 1641, 1778, 3048, 3127, 3166, 3189, 3207, 3222
Zero-point energy: 95.6 kcal/mol
Entropy at 298.15 K (vibrations below 60 cm^-1 counted as 60): 495.5 J/(mol K)
Rotational constants (GHz): 0.844, 0.383, 0.290

C=C[C@@H](c1nc(F)n[nH]1)[Si](C)(C)C, C8H14FN3Si

Frequencies (harmonic, cm-1): 30, 41, 69, 85, 110, 146, 157, 160, 172, 176, 207, 210, 221, 262, 306, 357, 360, 400, 536, 564, 596, 637, 661, 684, 705, 706, 725, 743, 753, 768, 800, 850, 868, 874, 890, 940, 963, 1026, 1038, 1070, 1110, 1177, 1190, 1256, 1288, 1289, 1292, 1296, 1326, 1409, 1454, 1459, 1459, 1462, 1465, 1471, 1480, 1482, 1574, 1589, 1683, 3017, 3028, 3028, 3029, 3105, 3107, 3108, 3118, 3120, 3130, 3137, 3145, 3238, 3666
Zero-point energy: 134.5 kcal/mol
Entropy at 298.15 K (vibrations below 60 cm^-1 counted as 60): 521.8 J/(mol K)
Rotational constants (GHz): 1.031, 0.491, 0.379